# Computed bond strengths of O=C(C=C(O)C1CCC1)CB(O)O (gas phase, 298.15 K, some bonds left out, ±0.6 kcal/mol)

{"bond": "C-H", "radicals_formed": "O=C(C=C(O)[C]1CCC1)CB(O)O + [H]", "bond_dissociation_enthalpy_kcal_per_mol": 87.1}
{"bond": "C-C", "radicals_formed": "O=[C]C=C(O)C1CCC1 + [CH2]B(O)O", "bond_dissociation_enthalpy_kcal_per_mol": 89.1}
{"bond": "C-H", "radicals_formed": "O=C([CH]B(O)O)C=C(O)C1CCC1 + [H]", "bond_dissociation_enthalpy_kcal_per_mol": 91.4}
{"bond": "O-H", "radicals_formed": "[O]C(=CC(=O)CB(O)O)C1CCC1 + [H]", "bond_dissociation_enthalpy_kcal_per_mol": 96.5}
{"bond": "C-H", "radicals_formed": "O=C(C=C(O)C1C[CH]C1)CB(O)O + [H]", "bond_dissociation_enthalpy_kcal_per_mol": 100.4}
{"bond": "C-H", "radicals_formed": "O=C(C=C(O)C1[CH]CC1)CB(O)O + [H]", "bond_dissociation_enthalpy_kcal_per_mol": 100.9}
{"bond": "C-B", "radicals_formed": "[CH2]C(=O)C=C(O)C1CCC1 + O[B]O", "bond_dissociation_enthalpy_kcal_per_mol": 102.8}
{"bond": "C-C", "radicals_formed": "O=[C]CB(O)O + [CH]=C(O)C1CCC1", "bond_dissociation_enthalpy_kcal_per_mol": 111.4}
{"bond": "O-H", "radicals_formed": "[O]B(O)CC(=O)C=C(O)C1CCC1 + [H]", "bond_dissociation_enthalpy_kcal_per_mol": 115.9}
{"bond": "C-H", "radicals_formed": "O=C([C]=C(O)C1CCC1)CB(O)O + [H]", "bond_dissociation_enthalpy_kcal_per_mol": 116.7}
{"bond": "C-O", "radicals_formed": "O=C(C=[C]C1CCC1)CB(O)O + [OH]", "bond_dissociation_enthalpy_kcal_per_mol": 120.6}
{"bond": "B-O", "radicals_formed": "O=C(C=C(O)C1CCC1)C[B]O + [OH]", "bond_dissociation_enthalpy_kcal_per_mol": 150.2}